# Electron affinities of radicals (computed, gas phase, 298.15 K, ±0.03 eV)

{"radical": "N#Cc1cccc(C(=O)[N]CC(=O)O)c1", "anion": "N#Cc1cccc(C(=O)[N-]CC(=O)O)c1", "electron_affinity_ev": 4.234}
{"radical": "N#Cc1cccc(C(=O)N[CH]C(=O)O)c1", "anion": "N#Cc1cccc(C(=O)N[CH-]C(=O)O)c1", "electron_affinity_ev": 2.230}
{"radical": "N#Cc1cccc(C(=O)NCC([O])=O)c1", "anion": "N#Cc1cccc(C(=O)NCC(=O)[O-])c1", "electron_affinity_ev": 4.385}
{"radical": "COC(=O)c1ccc(C([NH])=O)cn1", "anion": "COC(=O)c1ccc(C([NH-])=O)cn1", "electron_affinity_ev": 3.463}